Computed vibrations (gas phase, harmonic)

C[S@](=O)[C@@H]1CC[C@@H](C2CC2)CC1, C10H18OS:

Vibrational wavenumbers, cm⁻¹: 48, 53, 79, 128, 159, 184, 200, 228, 233, 285, 337, 349, 384, 423, 425, 469, 476, 511, 697, 763, 785, 801, 830, 835, 875, 900, 912, 934, 946, 959, 983, 1000, 1020, 1044, 1050, 1073, 1074, 1100, 1109, 1123, 1137, 1173, 1187, 1202, 1224, 1230, 1240, 1279, 1300, 1315, 1319, 1330, 1338, 1376, 1382, 1385, 1392, 1438, 1456, 1473, 1475, 1486, 1492, 1497, 1507, 1519, 2985, 3012, 3015, 3019, 3023, 3030, 3045, 3074, 3077, 3084, 3107, 3139, 3141, 3146, 3152, 3160, 3226, 3239
Zero-point energy: 697.5 kJ/mol
Entropy at 298.15 K (vibrations below 60 cm^-1 counted as 60): 467.9 J/(mol K)
Rotational constants (GHz): 2.376, 0.355, 0.324

C#C[C@H]1CN[C@H]([C@@](C)(Br)CC(=O)OC)CCC[C@H]1O, C14H22BrNO3:

Vibrational wavenumbers, cm⁻¹: 31, 32, 46, 50, 71, 97, 106, 118, 148, 164, 172, 184, 196, 207, 245, 265, 275, 290, 295, 311, 318, 349, 365, 382, 388, 392, 424, 446, 489, 510, 538, 577, 616, 638, 647, 657, 664, 690, 752, 779, 836, 850, 873, 909, 926, 930, 947, 983, 995, 1016, 1032, 1044, 1065, 1086, 1103, 1116, 1134, 1146, 1171, 1180, 1185, 1192, 1213, 1219, 1243, 1256, 1275, 1276, 1291, 1295, 1326, 1341, 1359, 1372, 1382, 1391, 1397, 1405, 1411, 1414, 1425, 1439, 1472, 1483, 1485, 1494, 1495, 1496, 1496, 1500, 1504, 1507, 1514, 1790, 2163, 3003, 3007, 3019, 3032, 3038, 3042, 3046, 3050, 3060, 3065, 3075, 3090, 3099, 3108, 3123, 3138, 3147, 3162, 3180, 3458, 3568, 3806
Zero-point energy: 915.7 kJ/mol
Entropy at 298.15 K (vibrations below 60 cm^-1 counted as 60): 623.6 J/(mol K)
Rotational constants (GHz): 0.594, 0.157, 0.147